Calculated positions (Å), a relaxed molecule. Atoms in the order of the SMILES, hydrogens last

CP(C)[C@H](C=O)Cc1ccc(C#N)cc1

Bonds of each atom but hydrogen, with their lengths:
C1: P2 1.841, H16 1.091, H17 1.090, H18 1.090
P2: C1 1.841, C3 1.834, C4 1.878
C3: P2 1.834, H19 1.089, H20 1.089, H21 1.089
C4: P2 1.878, C5 1.495, C7 1.533, H22 1.093
C5: C4 1.495, O6 1.211, H23 1.103
O6: C5 1.211
C7: C4 1.533, C8 1.505, H24 1.091, H25 1.089
C8: C7 1.505, C9 1.396, C15 1.396
C9: C8 1.396, C10 1.388, H26 1.081
C10: C9 1.388, C11 1.394, H27 1.081
C11: C10 1.394, C12 1.435, C14 1.396
C12: C11 1.435, N13 1.159
N13: C12 1.159
C14: C11 1.396, C15 1.386, H28 1.081
C15: C8 1.396, C14 1.386, H29 1.083

Double bond: C5=O6
Triple bond: C12#N13
Aromatic bonds: C8:C9, C8:C15, C9:C10, C10:C11, C11:C14, C14:C15

Angles: C1–P2–C3 99°, C1–P2–C4 102°, C3–P2–C4 101°, P2–C4–C5 110°, P2–C4–C7 109°, C5–C4–C7 113°, C4–C5–O6 124°, C4–C7–C8 112°, C7–C8–C9 121°, C7–C8–C15 120°, C9–C8–C15 119°, C8–C9–C10 121°, C9–C10–C11 120°, C10–C11–C12 120°, C10–C11–C14 120°, C12–C11–C14 120°, C11–C12–N13 180°, C11–C14–C15 120°, C8–C15–C14 121°

29
CP(C)[C@H](C=O)Cc1ccc(C#N)cc1
C -2.425 -3.146 0.532
P -0.685 -2.698 0.931
C 0.164 -3.553 -0.452
C -0.604 -0.915 0.346
C -1.271 -0.775 -0.985
O -0.686 -0.817 -2.045
C 0.857 -0.452 0.333
C 0.969 1.045 0.227
C 1.124 1.668 -1.013
C 1.193 3.051 -1.106
C 1.107 3.829 0.048
C 1.178 5.259 -0.043
N 1.232 6.414 -0.115
C 0.954 3.218 1.294
C 0.886 1.836 1.374
H -2.588 -4.171 0.867
H -2.655 -3.090 -0.532
H -3.112 -2.505 1.085
H 1.238 -3.382 -0.394
H -0.196 -3.239 -1.431
H -0.008 -4.622 -0.332
H -1.178 -0.351 1.086
H -2.369 -0.677 -0.965
H 1.342 -0.791 1.249
H 1.364 -0.920 -0.509
H 1.181 1.062 -1.906
H 1.315 3.531 -2.067
H 0.893 3.827 2.185
H 0.775 1.362 2.341